Proton affinities, computed (gas phase, 298.15 K, ±0.02 eV)

CSSCC(=O)O:

ion formed	atom	proton affinity (eV)
CSSCC(O)=[OH+]	O	8.593
C[SH+]SCC(=O)O	S	8.484
CS[SH+]CC(=O)O	S	8.282
CSSCC(=O)[OH2+]	O	7.883

CSSCC(C)(C)C:

ion formed	atom	proton affinity (eV)
CS[SH+]CC(C)(C)C	S	8.577
C[SH+]SCC(C)(C)C	S	8.484